**Computed conformers (gas phase, atoms numbered as in the SMILES, hydrogens last, ±0.4 kJ/mol)**

**CNc1ccc(NO)cc1C(=O)N[C@H]1CCC[C@@H]1OC(F)(F)F**

| conformer | shape | ΔE (kJ/mol) |
| --- | --- | --- |
| 1 | C1-N2-C3-C4 13°; C5-C6-N7-O8 -159°; C6-N7-O8-H31 -126°; C9-C10-C11-O12 -153°; C10-C11-N13-C14 -178°; hydrogen bond N2-H···O12 1.92 Å | 0.00 |
| 2 | C1-N2-C3-C4 -14°; C5-C6-N7-O8 -152°; C6-N7-O8-H31 -124°; C9-C10-C11-O12 155°; C10-C11-N13-C14 176°; hydrogen bond N2-H···O12 1.91 Å | 0.82 |
| 3 | C1-N2-C3-C4 11°; C5-C6-N7-O8 -160°; C6-N7-O8-H31 -126°; C9-C10-C11-O12 -152°; C10-C11-N13-C14 178°; hydrogen bond N2-H···O12 1.92 Å | 7.24 |
| 4 | C1-N2-C3-C4 -8°; C5-C6-N7-O8 32°; C6-N7-O8-H31 -125°; C9-C10-C11-O12 27°; C10-C11-N13-C14 177° | 7.33 |
| 5 | C1-N2-C3-C4 9°; C5-C6-N7-O8 -163°; C6-N7-O8-H31 -126°; C9-C10-C11-O12 -157°; C10-C11-N13-C14 175°; hydrogen bond N2-H···O12 1.90 Å | 9.06 |

**CNc1ccc(NO)cn1**

| conformer | shape | ΔE (kJ/mol) |
| --- | --- | --- |
| 1 | C1-N2-C3-C4 20°; C5-C6-N7-O8 -53°; C6-N7-O8-H18 127° | 0.00 |
| 2 | C1-N2-C3-C4 -167°; C5-C6-N7-O8 61°; C6-N7-O8-H18 -129° | 0.07 |
| 3 | C1-N2-C3-C4 -19°; C5-C6-N7-O8 151°; C6-N7-O8-H18 124° | 2.03 |
| 4 | C1-N2-C3-C4 167°; C5-C6-N7-O8 -158°; C6-N7-O8-H18 -122° | 2.44 |

**CNc1ccc(O)cc1**

| conformer | shape | ΔE (kJ/mol) |
| --- | --- | --- |
| 1 | C1-N2-C3-C4 -164°; C5-C6-O7-H16 180° | 0.00 |
| 2 | C1-N2-C3-C4 -163°; C5-C6-O7-H16 0° | 0.54 |

**CNc1ccc(OC(=O)c2cc(C)ccc2NC)[nH]1**

| conformer | shape | ΔE (kJ/mol) |
| --- | --- | --- |
| 1 | C1-N2-C3-C4 -3°; C5-C6-O7-C8 -155°; C6-O7-C8-O9 -6°; O7-C8-C10-C11 -2°; C15-C16-N17-C18 -2°; hydrogen bond N17-H···O9 1.89 Å; hydrogen bond N19-H···O9 2.10 Å | 0.00 |
| 2 | C1-N2-C3-C4 3°; C5-C6-O7-C8 -3°; C6-O7-C8-O9 1°; O7-C8-C10-C11 -3°; C15-C16-N17-C18 2°; hydrogen bond N17-H···O9 1.89 Å | 7.60 |
| 3 | C1-N2-C3-C4 -4°; C5-C6-O7-C8 -158°; C6-O7-C8-O9 -4°; O7-C8-C10-C11 -178°; C15-C16-N17-C18 -2°; hydrogen bond N19-H···O9 2.07 Å | 12.06 |
| 4 | C1-N2-C3-C4 92°; C5-C6-O7-C8 178°; C6-O7-C8-O9 1°; O7-C8-C10-C11 -172°; C15-C16-N17-C18 6°; hydrogen bond N19-H···O9 2.03 Å | 16.00 |

**CNc1ccc(OC(F)(F)F)c(NC(C)=O)c1OC[C@H]1C[C@H]1CO**

| conformer | shape | ΔE (kJ/mol) |
| --- | --- | --- |
| 1 | C1-N2-C3-C4 13°; C5-C6-O7-C8 -82°; C6-O7-C8-F9 -53°; C6-C12-N13-C14 68°; C12-N13-C14-C15 -12°; hydrogen bond N2-H···O24 2.07 Å | 0.00 |
| 2 | C1-N2-C3-C4 -15°; C5-C6-O7-C8 85°; C6-O7-C8-F9 178°; C6-C12-N13-C14 -116°; C12-N13-C14-C15 177°; hydrogen bond O24-H···O16 1.85 Å | 6.65 |
| 3 | C1-N2-C3-C4 16°; C5-C6-O7-C8 -89°; C6-O7-C8-F9 -177°; C6-C12-N13-C14 121°; C12-N13-C14-C15 -15° | 21.52 |
| 4 | C1-N2-C3-C4 -122°; C5-C6-O7-C8 -25°; C6-O7-C8-F9 72°; C6-C12-N13-C14 -64°; C12-N13-C14-C15 12°; hydrogen bond O24-H···O16 1.91 Å | 23.05 |
| 5 | C1-N2-C3-C4 17°; C5-C6-O7-C8 -105°; C6-O7-C8-F9 6°; C6-C12-N13-C14 -123°; C12-N13-C14-C15 13°; hydrogen bond O24-H···O16 2.11 Å | 26.52 |

**CNc1ccc(OC(F)(F)F)c(NC(C)=O)c1OC[C@H]1C[C@@H]1CO**

| conformer | shape | ΔE (kJ/mol) |
| --- | --- | --- |
| 1 | C1-N2-C3-C4 -17°; C5-C6-O7-C8 80°; C6-O7-C8-F9 173°; C6-C12-N13-C14 -63°; C12-N13-C14-C15 -179° | 0.00 |
| 2 | C1-N2-C3-C4 -17°; C5-C6-O7-C8 45°; C6-O7-C8-F9 162°; C6-C12-N13-C14 61°; C12-N13-C14-C15 171° | 5.15 |
| 3 | C1-N2-C3-C4 121°; C5-C6-O7-C8 85°; C6-O7-C8-F9 -64°; C6-C12-N13-C14 -65°; C12-N13-C14-C15 178°; hydrogen bond N13-H···O24 1.99 Å | 7.00 |
| 4 | C1-N2-C3-C4 16°; C5-C6-O7-C8 82°; C6-O7-C8-F9 -67°; C6-C12-N13-C14 -62°; C12-N13-C14-C15 -171° | 17.13 |
| 5 | C1-N2-C3-C4 22°; C5-C6-O7-C8 -32°; C6-O7-C8-F9 -48°; C6-C12-N13-C14 -67°; C12-N13-C14-C15 10° | 18.14 |